Computed bond lengths and angles (isolated molecules, atoms numbered as in the SMILES, hydrogens last)

N=C(CF)OCCl:

{"bond": "N1=C2", "length_angstrom": 1.261}
{"bond": "C2-C3", "length_angstrom": 1.503}
{"bond": "C3-F4", "length_angstrom": 1.376}
{"bond": "C2-O5", "length_angstrom": 1.348}
{"bond": "O5-C6", "length_angstrom": 1.416}
{"bond": "C6-Cl7", "length_angstrom": 1.759}

{"angle": "N1-C2-C3", "value_degrees": 128.2}
{"angle": "N1-C2-O5", "value_degrees": 122.6}
{"angle": "C3-C2-O5", "value_degrees": 109.2}
{"angle": "C2-C3-F4", "value_degrees": 109.5}
{"angle": "C2-O5-C6", "value_degrees": 114.0}
{"angle": "O5-C6-Cl7", "value_degrees": 107.0}

CS(=O)(=O)C1COOC1:

{"bond": "C1-S2", "length_angstrom": 1.767}
{"bond": "S2=O3", "length_angstrom": 1.434}
{"bond": "S2=O4", "length_angstrom": 1.434}
{"bond": "S2-C5", "length_angstrom": 1.784}
{"bond": "C5-C6", "length_angstrom": 1.527}
{"bond": "C6-O7", "length_angstrom": 1.418}
{"bond": "O7-O8", "length_angstrom": 1.456}
{"bond": "O8-C9", "length_angstrom": 1.425}
{"bond": "C9-C5", "length_angstrom": 1.535}

{"angle": "C1-S2-O3", "value_degrees": 107.8}
{"angle": "C1-S2-O4", "value_degrees": 108.2}
{"angle": "C1-S2-C5", "value_degrees": 105.6}
{"angle": "O3-S2-O4", "value_degrees": 120.4}
{"angle": "O3-S2-C5", "value_degrees": 106.9}
{"angle": "O4-S2-C5", "value_degrees": 107.0}
{"angle": "S2-C5-C6", "value_degrees": 113.6}
{"angle": "S2-C5-C9", "value_degrees": 113.3}
{"angle": "C6-C5-C9", "value_degrees": 101.7}
{"angle": "C5-C6-O7", "value_degrees": 103.7}
{"angle": "C6-O7-O8", "value_degrees": 101.2}
{"angle": "O7-O8-C9", "value_degrees": 103.0}
{"angle": "O8-C9-C5", "value_degrees": 104.9}

C#Cc1cc(Br)ccn1:

{"bond": "C1#C2", "length_angstrom": 1.206}
{"bond": "C2-C3", "length_angstrom": 1.435}
{"bond": "C3:C4", "length_angstrom": 1.398}
{"bond": "C4:C5", "length_angstrom": 1.384}
{"bond": "C5-Br6", "length_angstrom": 1.882}
{"bond": "C5:C7", "length_angstrom": 1.386}
{"bond": "C7:C8", "length_angstrom": 1.391}
{"bond": "C8:N9", "length_angstrom": 1.332}
{"bond": "N9:C3", "length_angstrom": 1.340}

{"angle": "C1-C2-C3", "value_degrees": 178.3}
{"angle": "C2-C3-C4", "value_degrees": 119.2}
{"angle": "C2-C3-N9", "value_degrees": 117.3}
{"angle": "C4-C3-N9", "value_degrees": 123.5}
{"angle": "C3-C4-C5", "value_degrees": 117.7}
{"angle": "C4-C5-Br6", "value_degrees": 119.8}
{"angle": "C4-C5-C7", "value_degrees": 120.0}
{"angle": "Br6-C5-C7", "value_degrees": 120.2}
{"angle": "C5-C7-C8", "value_degrees": 117.4}
{"angle": "C7-C8-N9", "value_degrees": 124.4}
{"angle": "C8-N9-C3", "value_degrees": 117.0}

CC[C@H]1CC[C@H]([S@@](C)=O)CC1:

{"bond": "C1-C2", "length_angstrom": 1.523}
{"bond": "C2-C3", "length_angstrom": 1.526}
{"bond": "C3-C4", "length_angstrom": 1.527}
{"bond": "C4-C5", "length_angstrom": 1.528}
{"bond": "C5-C6", "length_angstrom": 1.524}
{"bond": "C6-S7", "length_angstrom": 1.817}
{"bond": "S7-C8", "length_angstrom": 1.796}
{"bond": "S7=O9", "length_angstrom": 1.484}
{"bond": "C6-C10", "length_angstrom": 1.524}
{"bond": "C10-C11", "length_angstrom": 1.524}
{"bond": "C11-C3", "length_angstrom": 1.526}

{"angle": "C1-C2-C3", "value_degrees": 114.2}
{"angle": "C2-C3-C4", "value_degrees": 112.3}
{"angle": "C2-C3-C11", "value_degrees": 110.8}
{"angle": "C4-C3-C11", "value_degrees": 109.7}
{"angle": "C3-C4-C5", "value_degrees": 112.3}
{"angle": "C4-C5-C6", "value_degrees": 110.8}
{"angle": "C5-C6-S7", "value_degrees": 111.7}
{"angle": "C5-C6-C10", "value_degrees": 111.0}
{"angle": "S7-C6-C10", "value_degrees": 107.4}
{"angle": "C6-S7-C8", "value_degrees": 97.6}
{"angle": "C6-S7-O9", "value_degrees": 106.7}
{"angle": "C8-S7-O9", "value_degrees": 105.8}
{"angle": "C6-C10-C11", "value_degrees": 110.4}
{"angle": "C10-C11-C3", "value_degrees": 112.3}

COC(=O)c1cccc(NC(C)=O)n1:

{"bond": "C1-O2", "length_angstrom": 1.432}
{"bond": "O2-C3", "length_angstrom": 1.332}
{"bond": "C3=O4", "length_angstrom": 1.207}
{"bond": "C3-C5", "length_angstrom": 1.498}
{"bond": "C5:C6", "length_angstrom": 1.387}
{"bond": "C6:C7", "length_angstrom": 1.390}
{"bond": "C7:C8", "length_angstrom": 1.385}
{"bond": "C8:C9", "length_angstrom": 1.399}
{"bond": "C9-N10", "length_angstrom": 1.397}
{"bond": "N10-C11", "length_angstrom": 1.372}
{"bond": "C11-C12", "length_angstrom": 1.508}
{"bond": "C11=O13", "length_angstrom": 1.215}
{"bond": "C9:N14", "length_angstrom": 1.330}
{"bond": "N14:C5", "length_angstrom": 1.334}

{"angle": "C1-O2-C3", "value_degrees": 113.9}
{"angle": "O2-C3-O4", "value_degrees": 124.0}
{"angle": "O2-C3-C5", "value_degrees": 113.2}
{"angle": "O4-C3-C5", "value_degrees": 122.8}
{"angle": "C3-C5-C6", "value_degrees": 118.0}
{"angle": "C3-C5-N14", "value_degrees": 118.3}
{"angle": "C6-C5-N14", "value_degrees": 123.7}
{"angle": "C5-C6-C7", "value_degrees": 117.7}
{"angle": "C6-C7-C8", "value_degrees": 120.0}
{"angle": "C7-C8-C9", "value_degrees": 117.3}
{"angle": "C8-C9-N10", "value_degrees": 123.7}
{"angle": "C8-C9-N14", "value_degrees": 123.7}
{"angle": "N10-C9-N14", "value_degrees": 112.6}
{"angle": "C9-N10-C11", "value_degrees": 128.7}

C=C/C=C/[C@@H](C=O)c1ccc(OC)cc1:

{"bond": "C1=C2", "length_angstrom": 1.338}
{"bond": "C2-C3", "length_angstrom": 1.453}
{"bond": "C3=C4", "length_angstrom": 1.338}
{"bond": "C4-C5", "length_angstrom": 1.501}
{"bond": "C5-C6", "length_angstrom": 1.519}
{"bond": "C6=O7", "length_angstrom": 1.206}
{"bond": "C5-C8", "length_angstrom": 1.510}
{"bond": "C8:C9", "length_angstrom": 1.396}
{"bond": "C9:C10", "length_angstrom": 1.385}
{"bond": "C10:C11", "length_angstrom": 1.395}
{"bond": "C11-O12", "length_angstrom": 1.358}
{"bond": "O12-C13", "length_angstrom": 1.415}
{"bond": "C11:C14", "length_angstrom": 1.393}
{"bond": "C14:C15", "length_angstrom": 1.393}
{"bond": "C15:C8", "length_angstrom": 1.391}

{"angle": "C1-C2-C3", "value_degrees": 123.5}
{"angle": "C2-C3-C4", "value_degrees": 123.0}
{"angle": "C3-C4-C5", "value_degrees": 125.2}
{"angle": "C4-C5-C6", "value_degrees": 111.7}
{"angle": "C4-C5-C8", "value_degrees": 115.1}
{"angle": "C6-C5-C8", "value_degrees": 108.8}
{"angle": "C5-C6-O7", "value_degrees": 124.9}
{"angle": "C5-C8-C9", "value_degrees": 121.5}
{"angle": "C5-C8-C15", "value_degrees": 120.2}
{"angle": "C9-C8-C15", "value_degrees": 118.3}
{"angle": "C8-C9-C10", "value_degrees": 121.1}
{"angle": "C9-C10-C11", "value_degrees": 120.0}
{"angle": "C10-C11-O12", "value_degrees": 115.8}
{"angle": "C10-C11-C14", "value_degrees": 119.8}